**Calculated conformers (gas phase, atoms numbered as in the SMILES, hydrogens last, ±0.4 kJ/mol)**

NC[C@@H]1CN(C=O)CCO1

conformer: shape, relative energy (kJ/mol)
1: H11-N1-C2-C3 63°; N1-C2-C3-C4 60°; C4-N5-C6-O7 176°, 0.0
2: H11-N1-C2-C3 -179°; N1-C2-C3-C4 -176°; C4-N5-C6-O7 -1°, 0.4
3: H11-N1-C2-C3 -54°; N1-C2-C3-C4 -179°; C4-N5-C6-O7 180°, 0.9
4: H11-N1-C2-C3 170°; N1-C2-C3-C4 -61°; C4-N5-C6-O7 -1°, 5.1

CC(=O)NC[Si](C)(C)C(=O)c1nc(C(=O)O)ns1

1: C1-C2-N4-C5 171°; C2-N4-C5-Si6 4°; N4-C5-Si6-C7 74°; C5-Si6-C9-O10 172°; Si6-C9-C11-N12 -3°, 0.0
2: C1-C2-N4-C5 176°; C2-N4-C5-Si6 -76°; N4-C5-Si6-C7 147°; C5-Si6-C9-O10 -134°; Si6-C9-C11-N12 -7°; hydrogen bond O16-H···N17 2.15 Å, 0.6
3: C1-C2-N4-C5 -174°; C2-N4-C5-Si6 -6°; N4-C5-Si6-C7 -71°; C5-Si6-C9-O10 -168°; Si6-C9-C11-N12 7°, 5.8
4: C1-C2-N4-C5 -175°; C2-N4-C5-Si6 80°; N4-C5-Si6-C7 -22°; C5-Si6-C9-O10 135°; Si6-C9-C11-N12 5°, 9.7
5: C1-C2-N4-C5 175°; C2-N4-C5-Si6 -93°; N4-C5-Si6-C7 -174°; C5-Si6-C9-O10 2°; Si6-C9-C11-N12 0°, 14.4

Brc1nccc(C2CCC2)n1

1: C5-C6-C7-C8 128°, 0.0
2: C5-C6-C7-C8 36°, 4.7
3: C5-C6-C7-C8 154°, 9.2
4: C5-C6-C7-C8 92°, 9.2

C[C@@H]1CCC[C@H](Oc2cscn2)C1

1: C5-C6-O7-C8 163°; C6-O7-C8-C9 171°; C1 on C2 equatorial; O7 on C6 equatorial, 0.0
2: C5-C6-O7-C8 77°; C6-O7-C8-C9 -175°; C1 on C2 equatorial; O7 on C6 equatorial, 0.2
3: C5-C6-O7-C8 161°; C6-O7-C8-C9 -4°; C1 on C2 equatorial; O7 on C6 equatorial, 5.5
4: C5-C6-O7-C8 -65°; C6-O7-C8-C9 -180°; C1 on C2 equatorial; O7 on C6 equatorial, 12.7